Conformers (computed, isolated molecules, atoms numbered as in the SMILES, hydrogens last, machine-learned potential, ±0.4 kJ/mol)

CO[C@@H]1C[C@@H]1/N=C/c1ncnc(CNc2nnno2)c1C(C)(C)C

conformer,shape,energy above the lowest (kJ/mol)
1,C1-O2-C3-C4 159°; C4-C5-N6-C7 138°; N6-C7-C8-N9 130°; N11-C12-C13-N14 -23°; C12-C13-N14-C15 -180°,0.0
2,C1-O2-C3-C4 154°; C4-C5-N6-C7 -15°; N6-C7-C8-N9 133°; N11-C12-C13-N14 -42°; C12-C13-N14-C15 -85°,5.2
3,C1-O2-C3-C4 161°; C4-C5-N6-C7 137°; N6-C7-C8-N9 133°; N11-C12-C13-N14 61°; C12-C13-N14-C15 167°,6.7
4,C1-O2-C3-C4 153°; C4-C5-N6-C7 -19°; N6-C7-C8-N9 115°; N11-C12-C13-N14 -13°; C12-C13-N14-C15 81°,8.0
5,C1-O2-C3-C4 -81°; C4-C5-N6-C7 155°; N6-C7-C8-N9 131°; N11-C12-C13-N14 -123°; C12-C13-N14-C15 -157°,12.5

CO[C@@H]1C[C@H]1/N=C/c1ncnc(CNc2nnno2)c1C(C)(C)C

conformer,shape,energy above the lowest (kJ/mol)
1,C1-O2-C3-C4 -82°; C4-C5-N6-C7 -146°; N6-C7-C8-N9 132°; N11-C12-C13-N14 -42°; C12-C13-N14-C15 -89°,0.0
2,C1-O2-C3-C4 153°; C4-C5-N6-C7 17°; N6-C7-C8-N9 -130°; N11-C12-C13-N14 27°; C12-C13-N14-C15 175°,1.6
3,C1-O2-C3-C4 -83°; C4-C5-N6-C7 -143°; N6-C7-C8-N9 43°; N11-C12-C13-N14 20°; C12-C13-N14-C15 -177°,3.4
4,C1-O2-C3-C4 153°; C4-C5-N6-C7 104°; N6-C7-C8-N9 -122°; N11-C12-C13-N14 22°; C12-C13-N14-C15 -177°,8.7
5,C1-O2-C3-C4 -81°; C4-C5-N6-C7 104°; N6-C7-C8-N9 131°; N11-C12-C13-N14 -39°; C12-C13-N14-C15 -89°,9.0

CO[C@@H]1C[C@@H]1NC(=O)c1cnccc1N(CCl)c1nnns1

conformer,shape,energy above the lowest (kJ/mol)
1,C1-O2-C3-C4 -73°; C4-C5-N6-C7 78°; C5-N6-C7-O8 8°; N6-C7-C9-C10 -46°; C13-C14-N15-C16 -75°,0.0
2,C1-O2-C3-C4 -77°; C4-C5-N6-C7 91°; C5-N6-C7-O8 2°; N6-C7-C9-C10 -142°; C13-C14-N15-C16 57°,1.4
3,C1-O2-C3-C4 -78°; C4-C5-N6-C7 70°; C5-N6-C7-O8 9°; N6-C7-C9-C10 -55°; C13-C14-N15-C16 -83°,2.7
4,C1-O2-C3-C4 -82°; C4-C5-N6-C7 145°; C5-N6-C7-O8 -11°; N6-C7-C9-C10 153°; C13-C14-N15-C16 100°,3.9
5,C1-O2-C3-C4 -83°; C4-C5-N6-C7 99°; C5-N6-C7-O8 0°; N6-C7-C9-C10 44°; C13-C14-N15-C16 85°,9.9

CO[C@@H]1C[C@@H]1OCc1ccccc1

conformer,shape,energy above the lowest (kJ/mol)
1,C1-O2-C3-C4 -78°; C4-C5-O6-C7 -146°; C5-O6-C7-C8 -65°; O6-C7-C8-C9 129°,0.0
2,C1-O2-C3-C4 148°; C4-C5-O6-C7 76°; C5-O6-C7-C8 66°; O6-C7-C8-C9 50°,0.4
3,C1-O2-C3-C4 149°; C4-C5-O6-C7 74°; C5-O6-C7-C8 62°; O6-C7-C8-C9 -112°,0.5
4,C1-O2-C3-C4 -80°; C4-C5-O6-C7 -149°; C5-O6-C7-C8 169°; O6-C7-C8-C9 -60°,2.1
5,C1-O2-C3-C4 149°; C4-C5-O6-C7 78°; C5-O6-C7-C8 -171°; O6-C7-C8-C9 47°,2.3

CO[C@@H]1C[C@H]1OCc1ccccc1

conformer,shape,energy above the lowest (kJ/mol)
1,C1-O2-C3-C4 151°; C4-C5-O6-C7 149°; C5-O6-C7-C8 66°; O6-C7-C8-C9 -138°,0.0
2,C1-O2-C3-C4 153°; C4-C5-O6-C7 166°; C5-O6-C7-C8 -70°; O6-C7-C8-C9 130°,0.8
3,C1-O2-C3-C4 152°; C4-C5-O6-C7 -79°; C5-O6-C7-C8 -66°; O6-C7-C8-C9 130°,1.8

CO[C@@H]1C[C@@H]1S(C)(=O)=O

conformer,shape,energy above the lowest (kJ/mol)
1,C1-O2-C3-C4 -75°; C4-C5-S6-C7 -131°,0.0
2,C1-O2-C3-C4 155°; C4-C5-S6-C7 91°,5.9
3,C1-O2-C3-C4 164°; C4-C5-S6-C7 -18°,6.4
4,C1-O2-C3-C4 -78°; C4-C5-S6-C7 96°,13.8